## Bond dissociation enthalpy by substituent, calculated (isolated molecules, 298.15 K, ±0.5 kcal/mol)

substituent: molecule, product, bond dissociation enthalpy (kcal/mol)
- hydroxy: Nc1cccc(NC(=O)CO)c1, Nc1cccc(NC(=O)[CH]O)c1 + [H], 84.2
- phenyl: Nc1cccc(NC(=O)Cc2ccccc2)c1, Nc1cccc(NC(=O)[CH]c2ccccc2)c1 + [H], 88.9
- formyl: Nc1cccc(NC(=O)CC=O)c1, Nc1cccc(NC(=O)[CH]C=O)c1 + [H], 89.3
- methylthio: CSCC(=O)Nc1cccc(N)c1, CS[CH]C(=O)Nc1cccc(N)c1 + [H], 89.5
- isopropyl: CC(C)CC(=O)Nc1cccc(N)c1, CC(C)[CH]C(=O)Nc1cccc(N)c1 + [H], 94.1